Isomers (calculated, isolated molecules, 298.15 K)

**C9H12O3S (±1 kJ/mol)**

{"isomer": "C[S@@](=O)/C=C/C=C/C=C\\CC(=O)O", "enthalpy_above_the_lowest_of_these_kj_per_mol": 4}
{"isomer": "C[S@@](=O)/C=C/C=C\\C=C/CC(=O)O", "enthalpy_above_the_lowest_of_these_kj_per_mol": 11}
{"isomer": "C[S@@](=O)/C=C/C=C/C=C/CC(=O)O", "enthalpy_above_the_lowest_of_these_kj_per_mol": 0}
{"isomer": "C[S@@](=O)/C=C/C=C\\C=C\\CC(=O)O", "enthalpy_above_the_lowest_of_these_kj_per_mol": 4}

**C13H15F3N2S (±1.2 kJ/mol)**

{"isomer": "FC(F)(F)[C@@H]1C[C@@H]2CC[C@H]2[C@@H]1CSc1cnccn1", "enthalpy_above_the_lowest_of_these_kj_per_mol": 82}
{"isomer": "FC(F)(F)[C@@H]1C[C@@H]2CC[C@@H]2[C@@H]1CSc1cnccn1", "enthalpy_above_the_lowest_of_these_kj_per_mol": 13}
{"isomer": "FC(F)(F)[C@@H]1C[C@@H]2CC[C@@H]2[C@H]1CSc1cnccn1", "enthalpy_above_the_lowest_of_these_kj_per_mol": 0}
{"isomer": "FC(F)(F)[C@@H]1C[C@@H]2CC[C@H]2[C@H]1CSc1cnccn1", "enthalpy_above_the_lowest_of_these_kj_per_mol": 76}

**C14H14FN (±3 kJ/mol)**

{"isomer": "Nc1ccc(C[C@@H](F)c2ccccc2)cc1", "enthalpy_above_the_lowest_of_these_kj_per_mol": 1}
{"isomer": "NC[C@@H](c1ccccc1)c1ccc(F)cc1", "enthalpy_above_the_lowest_of_these_kj_per_mol": 33}
{"isomer": "Nc1ccc([C@@H](F)Cc2ccccc2)cc1", "enthalpy_above_the_lowest_of_these_kj_per_mol": 0}
{"isomer": "F[C@@H](CCc1ccccc1)c1ccncc1", "enthalpy_above_the_lowest_of_these_kj_per_mol": 31}
{"isomer": "Cc1ccc(C[C@@H](F)c2ccncc2)cc1", "enthalpy_above_the_lowest_of_these_kj_per_mol": 22}
{"isomer": "Cc1ccc([C@@H](F)Cc2ccncc2)cc1", "enthalpy_above_the_lowest_of_these_kj_per_mol": 20}